# Vibrations of O=C([SiH3])/C=C/[C@@H](O)Oc1ccccc1, C10H12O3Si, computed (isolated molecules, harmonic)

Frequencies (harmonic, cm-1): 24, 32, 39, 52, 77, 125, 141, 156, 180, 246, 317, 337, 370, 383, 419, 424, 454, 515, 532, 589, 621, 638, 650, 696, 703, 729, 767, 838, 843, 890, 910, 919, 956, 962, 976, 981, 999, 1010, 1018, 1047, 1072, 1103, 1140, 1171, 1197, 1202, 1253, 1267, 1285, 1321, 1326, 1360, 1401, 1437, 1493, 1533, 1639, 1652, 1661, 1695, 2250, 2255, 2299, 3054, 3159, 3186, 3192, 3193, 3205, 3213, 3224, 3807
Zero-point energy: 513.3 kJ/mol
Entropy at 298.15 K (vibrations below 60 cm^-1 counted as 60): 511.2 J/(mol K)
Rotational constants (GHz): 1.654, 0.230, 0.208